Vibrations (computed, isolated molecules, harmonic)

**COC(=O)[C@@]1(OCC[C@H]2CCCC[C@@]2(S)C=O)CCO[C@@H]1P(C)C, C17H29O5PS**

Frequencies (harmonic, cm-1): 14, 26, 31, 47, 53, 64, 72, 93, 111, 127, 139, 144, 159, 172, 176, 182, 190, 198, 207, 220, 229, 233, 238, 252, 264, 276, 287, 292, 320, 335, 357, 365, 382, 387, 406, 443, 469, 496, 511, 551, 601, 620, 634, 689, 692, 722, 736, 754, 779, 787, 803, 832, 836, 841, 858, 872, 880, 903, 908, 914, 934, 948, 958, 961, 974, 993, 1017, 1019, 1030, 1034, 1052, 1074, 1094, 1106, 1112, 1141, 1143, 1160, 1163, 1177, 1185, 1189, 1195, 1208, 1219, 1243, 1253, 1262, 1266, 1286, 1302, 1305, 1307, 1308, 1324, 1335, 1340, 1351, 1355, 1370, 1378, 1391, 1393, 1395, 1400, 1412, 1451, 1465, 1474, 1477, 1478, 1482, 1486, 1492, 1496, 1498, 1500, 1505, 1508, 1511, 1519, 1531, 1762, 1787, 2694, 2922, 3008, 3014, 3022, 3030, 3034, 3035, 3036, 3040, 3041, 3044, 3047, 3065, 3071, 3077, 3080, 3084, 3090, 3095, 3109, 3109, 3118, 3124, 3129, 3132, 3141, 3147, 3182
Zero-point energy: 280.7 kcal/mol
Entropy at 298.15 K (vibrations below 60 cm^-1 counted as 60): 732.7 J/(mol K)
Rotational constants (GHz): 0.309, 0.137, 0.117

**COC(=O)[C@@]1(OC[N+](=O)[O-])NCNC[C@H]1O[C@@H](C)F, C9H16FN3O6**

Frequencies (harmonic, cm-1): 30, 34, 42, 47, 61, 72, 96, 112, 140, 151, 167, 172, 208, 220, 226, 260, 286, 312, 323, 348, 376, 401, 420, 479, 504, 519, 541, 560, 574, 626, 647, 722, 730, 746, 783, 827, 860, 888, 897, 914, 951, 975, 991, 1015, 1048, 1071, 1102, 1108, 1120, 1137, 1161, 1183, 1184, 1186, 1188, 1201, 1226, 1230, 1294, 1316, 1324, 1332, 1358, 1373, 1380, 1384, 1385, 1410, 1418, 1441, 1453, 1477, 1479, 1483, 1492, 1496, 1496, 1498, 1503, 1510, 1522, 1632, 1804, 2972, 3032, 3041, 3063, 3069, 3084, 3089, 3090, 3121, 3152, 3154, 3156, 3162, 3188, 3536, 3554
Zero-point energy: 176.0 kcal/mol
Entropy at 298.15 K (vibrations below 60 cm^-1 counted as 60): 599.0 J/(mol K)
Rotational constants (GHz): 0.607, 0.285, 0.227